Bonds broken and formed (computed, gas phase, 298.15 K, bond dissociation enthalpies in kJ/mol, ±2 kJ/mol)

CC(=O)NCC(C)(C)C + chloromethane (CCl) -> methane (C) + CC(C)(C)CNC(=O)CCl
Broken: H-C in CC(=O)NCC(C)(C)C 412.0, C-Cl in chloromethane (CCl) 349.7
Formed: H-C in methane (C) 438.0, C-Cl in CC(C)(C)CNC(=O)CCl 338.0
ΔH = 761.7 - 776.0 = -14.3 kJ/mol

CCCC(=O)C(C)=O + hydrogen bromide (Br) -> CCCC(=O)Br + acetaldehyde (CC=O)
Broken: C-C in CCCC(=O)C(C)=O 307.6, Br-H in hydrogen bromide (Br) 364.7
Formed: C-Br in CCCC(=O)Br 292.5, C-H in acetaldehyde (CC=O) 372.9
ΔH = 672.3 - 665.4 = 6.9 kJ/mol

COc1cnc(C(C)(C)C)cn1 + ammonia (N) -> methylamine (CN) + CC(C)(C)c1cnc(O)cn1
Broken: C-O in COc1cnc(C(C)(C)C)cn1 299.6, N-H in ammonia (N) 448.6
Formed: C-N in methylamine (CN) 352.4, O-H in CC(C)(C)c1cnc(O)cn1 395.7
ΔH = 748.2 - 748.1 = 0.1 kJ/mol